# Isomers, computed (isolated molecules, 298.15 K)

## C6H15NO2SSi (±0.5 kcal/mol)

isomer: relative enthalpy (kcal/mol)
CS[C@H](N[Si](C)(C)C)C(=O)O: 0.0
C[Si](C)(C)CC(=N)S(C)(=O)=O: 38.2
C[Si](C)(C)/C=N/CS(C)(=O)=O: 49.4
C[Si](C)(C)C/N=C/S(C)(=O)=O: 50.2
C[S@](=O)C/C(=N\O)[Si](C)(C)C: 75.4
C[S@](=O)/C(C[Si](C)(C)C)=N/O: 75.9

## C8H13F (±0.19 kcal/mol)

C=C(C)[C@H]1CC[C@@H]1CF: 0.0
C=C(C)[C@H]1CC[C@H]1CF: 0.7

## C3H9NOSi (±0.16 kcal/mol)

N[C@H](O)/C=C/[SiH3]: 0.0
N[C@H](O)/C=C\[SiH3]: 0.8

## C12H20N2O3 (±0.3 kcal/mol)

C=C[C@H]1CC[C@]2(CCO)CCN[C@@H]([N+](=O)[O-])[C@H]12: 0.0
C=C[C@H]1CC[C@]2(CCO)CCN[C@H]([N+](=O)[O-])[C@H]12: 3.8
C=C[C@H]1CC[C@@]2(CCO)CCN[C@H]([N+](=O)[O-])[C@H]12: 5.2
C=C[C@H]1CC[C@]2(CCO)CCN[C@@H]([N+](=O)[O-])[C@@H]12: 12.3

## C8H13N3O (±0.2 kcal/mol)

CN(/C=N/O)[C@H]1CCC[C@@H]1C#N: 0.0
CN(/C=N/O)[C@H]1CCC[C@H]1C#N: 0.0
CN(/C=N\O)[C@H]1CCC[C@H]1C#N: 2.9
CN(/C=N\O)[C@H]1CCC[C@@H]1C#N: 3.4

## C6H7NO5 (±0.2 kcal/mol)

CC(=O)O/C=C\[C@H](C=O)[N+](=O)[O-]: 0.0
CC(=O)O/C=C/[C@H](C=O)[N+](=O)[O-]: 0.6

## C11H13N2OP (±0.2 kcal/mol)

CP(C)c1[nH]cc2cccc(/C=N/O)c12: 0.0
CP(C)c1[nH]cc2cccc(/C=N\O)c12: 1.8

## C6H14O4S (±0.2 kcal/mol)

COC[C@H](O)[C@H](O)C[S@@](C)=O: 0.0
COC[C@H](O)[C@H](O)C[S@](C)=O: 0.2
COC[C@H](O)[C@@H](O)C[S@](C)=O: 0.6
COC[C@H](O)[C@@H](O)C[S@@](C)=O: 0.8